# Calculated conformers of F[C@H]1C=C[C@@H](CCl)C=C1 (isolated molecules, atoms numbered as in the SMILES, hydrogens last, from a machine-learned potential, ±0.1 kcal/mol)

conformer: shape | ΔE (kcal/mol)
- 1: C4-C5-C6-Cl7 -64° | 0.00
- 2: C4-C5-C6-Cl7 64° | 0.94